# Enthalpies of homolysis (calculated, isolated molecules, 298.15 K, from a machine-learned potential, ±0.5 kcal/mol)

## CC(C)CNS(=O)(=O)CC(=O)O

bond: radicals formed, enthalpy of homolysis (kcal/mol)
C-S: CC(C)CN[S](=O)=O + [CH2]C(=O)O, 67.5
N-S: CC(C)C[NH] + O=C(O)C[S](=O)=O, 77.8
C-C: C[CH]C (isopropyl radical) + [CH2]NS(=O)(=O)CC(=O)O, 84.2
C-C: [CH3] (methyl radical) + C[CH]CNS(=O)(=O)CC(=O)O, 89.4
C-C: [CH2]S(=O)(=O)NCC(C)C + O=[C]O, 92.3
C-N: [CH2]C(C)C + [NH]S(=O)(=O)CC(=O)O, 93.0
C-H: CC(C)[CH]NS(=O)(=O)CC(=O)O + [H] (hydrogen atom), 94.9
C-H: C[C](C)CNS(=O)(=O)CC(=O)O + [H] (hydrogen atom), 97.7
C-H: CC(C)CNS(=O)(=O)[CH]C(=O)O + [H] (hydrogen atom), 98.7
C-H: [CH2]C(C)CNS(=O)(=O)CC(=O)O + [H] (hydrogen atom), 101.7
N-H: CC(C)C[N]S(=O)(=O)CC(=O)O + [H] (hydrogen atom), 103.0
C-O: CC(C)CNS(=O)(=O)C[C]=O + [OH] (hydroxyl radical), 110.1
O-H: CC(C)CNS(=O)(=O)CC([O])=O + [H] (hydrogen atom), 111.6

## CC(C)CNS(=O)(=O)CC(C)C

N-S: CC(C)C[NH] + CC(C)C[S](=O)=O, 73.4
C-S: CC(C)CN[S](=O)=O + [CH2]C(C)C, 73.6
C-C: C[CH]C (isopropyl radical) + [CH2]NS(=O)(=O)CC(C)C, 83.7
C-C: C[CH]CS(=O)(=O)NCC(C)C + [CH3] (methyl radical), 87.3
C-C: [CH3] (methyl radical) + C[CH]CNS(=O)(=O)CC(C)C, 88.9
C-N: [CH2]C(C)C + CC(C)CS([NH])(=O)=O, 88.9
C-C: [CH2]S(=O)(=O)NCC(C)C + C[CH]C (isopropyl radical), 89.8
C-H: CC(C)[CH]NS(=O)(=O)CC(C)C + [H] (hydrogen atom), 94.7
C-H: C[C](C)CS(=O)(=O)NCC(C)C + [H] (hydrogen atom), 94.7
C-H: C[C](C)CNS(=O)(=O)CC(C)C + [H] (hydrogen atom), 96.6
C-H: CC(C)[CH]S(=O)(=O)NCC(C)C + [H] (hydrogen atom), 99.3
N-H: CC(C)C[N]S(=O)(=O)CC(C)C + [H] (hydrogen atom), 99.4
C-H: [CH2]C(C)CNS(=O)(=O)CC(C)C + [H] (hydrogen atom), 101.4
C-H: [CH2]C(C)CS(=O)(=O)NCC(C)C + [H] (hydrogen atom), 102.1

## CC(C)CNS(=O)(=O)CC(F)(F)F

C-S: CC(C)CN[S](=O)=O + [CH2]C(F)(F)F, 70.4
N-S: CC(C)C[NH] + O=[S](=O)CC(F)(F)F, 77.1
C-C: C[CH]C (isopropyl radical) + [CH2]NS(=O)(=O)CC(F)(F)F, 84.4
C-C: [CH3] (methyl radical) + C[CH]CNS(=O)(=O)CC(F)(F)F, 89.4
C-N: [CH2]C(C)C + [NH]S(=O)(=O)CC(F)(F)F, 91.8
C-H: CC(C)[CH]NS(=O)(=O)CC(F)(F)F + [H] (hydrogen atom), 95.1
C-C: [CH2]S(=O)(=O)NCC(C)C + F[C](F)F, 96.9
C-H: C[C](C)CNS(=O)(=O)CC(F)(F)F + [H] (hydrogen atom), 97.5
N-H: CC(C)C[N]S(=O)(=O)CC(F)(F)F + [H] (hydrogen atom), 101.2
C-H: [CH2]C(C)CNS(=O)(=O)CC(F)(F)F + [H] (hydrogen atom), 101.7
C-H: CC(C)CNS(=O)(=O)[CH]C(F)(F)F + [H] (hydrogen atom), 103.5
C-F: CC(C)CNS(=O)(=O)C[C](F)F + [F] (fluorine atom), 124.8

## CC(C)CNS(=O)(=O)CCN

N-S: CC(C)C[NH] + NCC[S](=O)=O, 74.2
C-S: CC(C)CN[S](=O)=O + [CH2]CN, 74.6
C-C: C[CH]C (isopropyl radical) + [CH2]NS(=O)(=O)CCN, 82.1
C-C: [CH2]S(=O)(=O)NCC(C)C + [CH2]N, 85.0
C-N: [CH2]CS(=O)(=O)NCC(C)C + [NH2] (amino radical), 85.2
C-C: [CH3] (methyl radical) + C[CH]CNS(=O)(=O)CCN, 88.9
C-N: [CH2]C(C)C + [NH]S(=O)(=O)CCN, 89.1
C-H: CC(C)CNS(=O)(=O)C[CH]N + [H] (hydrogen atom), 90.2
C-H: CC(C)[CH]NS(=O)(=O)CCN + [H] (hydrogen atom), 93.5
C-H: C[C](C)CNS(=O)(=O)CCN + [H] (hydrogen atom), 96.5
N-H: CC(C)CNS(=O)(=O)CC[NH] + [H] (hydrogen atom), 98.5
N-H: CC(C)C[N]S(=O)(=O)CCN + [H] (hydrogen atom), 100.4
C-H: CC(C)CNS(=O)(=O)[CH]CN + [H] (hydrogen atom), 101.3
C-H: [CH2]C(C)CNS(=O)(=O)CCN + [H] (hydrogen atom), 101.6

## CC(C)CNS(=O)(=O)CCl

C-S: CC(C)CN[S](=O)=O + [CH2]Cl, 68.2
N-S: CC(C)C[NH] + O=[S](=O)CCl, 77.3
C-Cl: [CH2]S(=O)(=O)NCC(C)C + [Cl] (chlorine atom), 82.4
C-C: C[CH]C (isopropyl radical) + [CH2]NS(=O)(=O)CCl, 84.5
C-C: [CH3] (methyl radical) + C[CH]CNS(=O)(=O)CCl, 89.3
C-N: [CH2]C(C)C + [NH]S(=O)(=O)CCl, 92.0
C-H: CC(C)[CH]NS(=O)(=O)CCl + [H] (hydrogen atom), 95.0
C-H: C[C](C)CNS(=O)(=O)CCl + [H] (hydrogen atom), 97.4
C-H: CC(C)CNS(=O)(=O)[CH]Cl + [H] (hydrogen atom), 97.9
N-H: CC(C)C[N]S(=O)(=O)CCl + [H] (hydrogen atom), 101.7
C-H: [CH2]C(C)CNS(=O)(=O)CCl + [H] (hydrogen atom), 101.7

## CC(C)CNS(=O)(=O)CO

C-S: CC(C)CN[S](=O)=O + [CH2]O, 70.7
N-S: CC(C)C[NH] + O=[S](=O)CO, 74.9
C-C: C[CH]C (isopropyl radical) + [CH2]NS(=O)(=O)CO, 84.1
C-C: [CH3] (methyl radical) + C[CH]CNS(=O)(=O)CO, 89.3
C-N: [CH2]C(C)C + [NH]S(=O)(=O)CO, 91.4
C-H: CC(C)CNS(=O)(=O)[CH]O + [H] (hydrogen atom), 94.1
C-H: CC(C)[CH]NS(=O)(=O)CO + [H] (hydrogen atom), 95.1
C-O: [CH2]S(=O)(=O)NCC(C)C + [OH] (hydroxyl radical), 96.2
C-H: C[C](C)CNS(=O)(=O)CO + [H] (hydrogen atom), 97.4
C-H: [CH2]C(C)CNS(=O)(=O)CO + [H] (hydrogen atom), 101.7
N-H: CC(C)C[N]S(=O)(=O)CO + [H] (hydrogen atom), 102.2
O-H: CC(C)CNS(=O)(=O)C[O] + [H] (hydrogen atom), 109.1